**Binding of pairs of molecules, calculated (gas phase, best geometry found, against the relaxed molecules far apart, from a machine-learned potential, ±0.4 kJ/mol)**

{"pair": "N#CC[C@@H]1CO1 with Br", "binding_energy_kj_per_mol": 22.4, "closest_contact": "O···H 1.86 Å"}

13
N#CC[C@@H]1CO1 and Br, binding energy 22.4 kJ/mol
N 0.8889 1.0811 -3.1533
C 0.2080 0.5774 -2.3672
C -0.6303 -0.0534 -1.3480
C -0.0704 0.1770 0.0320
C 0.8294 -0.7885 0.6495
O -0.5638 -0.7306 1.0211
H -1.6377 0.3553 -1.4157
H -0.6890 -1.1236 -1.5415
H -0.0195 1.2082 0.3635
H 1.5105 -0.4566 1.4213
H 1.1049 -1.6815 0.1053
Br -0.3150 1.1989 3.6274
H -0.6160 0.2362 2.6056